Electron affinities of radicals (calculated, gas phase, 298.15 K, ±2 kJ/mol)

radical: anion | electron affinity (kJ/mol)
[CH2]S(=O)(=O)N1CCOC(C(N)=O)C1: [CH2-]S(=O)(=O)N1CCOC(C(N)=O)C1 | 237.7